# Conformers of N#CCCc1cccc(-c2ccccc2)c1, calculated (isolated molecules, atoms numbered as in the SMILES, hydrogens last, ±0.1 kcal/mol)

conformer: shape, relative energy (kcal/mol)
1: C2-C3-C4-C5 64°; C3-C4-C5-C6 94°; C8-C9-C10-C11 38°, 0.00
2: C2-C3-C4-C5 -180°; C3-C4-C5-C6 87°; C8-C9-C10-C11 141°, 0.70
3: C2-C3-C4-C5 -65°; C3-C4-C5-C6 88°; C8-C9-C10-C11 140°, 0.73
4: C2-C3-C4-C5 180°; C3-C4-C5-C6 93°; C8-C9-C10-C11 -141°, 0.77